**Acidities of NC(N)C(=O)OCCl, calculated (gas phase, 298.15 K, machine-learned potential, ±1.9 kJ/mol)**

ion formed: atom | deprotonation enthalpy (kJ/mol)
N[C-](N)C(=O)OCCl: C | 1507.8
[NH-]C(N)C(=O)OCCl: N | 1574.0